**Computed vibrations (gas phase, harmonic)**

NC[C@H]1CC[C@H](O)C[C@@H]2SCC[C@H]12, C10H19NOS:

Frequencies (harmonic, cm-1): 41, 74, 108, 155, 175, 216, 217, 228, 253, 270, 292, 316, 335, 382, 430, 454, 469, 493, 522, 583, 650, 712, 768, 823, 833, 851, 858, 873, 928, 948, 966, 976, 1006, 1018, 1050, 1054, 1078, 1086, 1107, 1114, 1122, 1134, 1153, 1188, 1199, 1221, 1223, 1236, 1270, 1287, 1295, 1301, 1320, 1322, 1341, 1348, 1365, 1372, 1388, 1398, 1408, 1412, 1424, 1452, 1483, 1487, 1497, 1500, 1502, 1520, 1661, 2970, 2978, 3006, 3015, 3024, 3030, 3032, 3045, 3054, 3059, 3063, 3074, 3081, 3086, 3098, 3125, 3507, 3592, 3834
Zero-point energy: 180.4 kcal/mol
Entropy at 298.15 K (vibrations below 60 cm^-1 counted as 60): 470.3 J/(mol K)
Rotational constants (GHz): 0.720, 0.673, 0.384

NC[C@H]1CC[C@@H](O)C[C@H]2SCC[C@H]12, C10H19NOS:

Frequencies (harmonic, cm-1): 44, 78, 113, 130, 163, 212, 221, 238, 264, 273, 286, 298, 339, 365, 408, 444, 463, 506, 544, 561, 606, 712, 778, 814, 818, 844, 874, 884, 924, 935, 981, 991, 1013, 1032, 1055, 1061, 1083, 1090, 1100, 1113, 1130, 1131, 1150, 1168, 1205, 1212, 1239, 1248, 1264, 1293, 1297, 1301, 1326, 1327, 1342, 1346, 1363, 1369, 1379, 1395, 1403, 1408, 1427, 1450, 1486, 1486, 1501, 1501, 1508, 1516, 1659, 2977, 2985, 2995, 2996, 3016, 3031, 3036, 3037, 3044, 3061, 3062, 3070, 3087, 3092, 3096, 3125, 3506, 3594, 3835
Zero-point energy: 180.3 kcal/mol
Entropy at 298.15 K (vibrations below 60 cm^-1 counted as 60): 472.4 J/(mol K)
Rotational constants (GHz): 0.740, 0.632, 0.366

NC[C@H]1CC[C@@H](O)C[C@H]2SCC[C@@H]12, C10H19NOS:

Frequencies (harmonic, cm-1): 68, 80, 118, 136, 171, 186, 210, 235, 268, 277, 296, 304, 318, 360, 418, 436, 482, 502, 557, 597, 637, 709, 764, 805, 827, 836, 847, 876, 922, 950, 983, 989, 1008, 1021, 1040, 1051, 1076, 1086, 1103, 1115, 1127, 1138, 1159, 1187, 1197, 1211, 1235, 1241, 1258, 1297, 1303, 1306, 1316, 1322, 1344, 1354, 1360, 1376, 1385, 1395, 1413, 1420, 1426, 1444, 1482, 1488, 1494, 1503, 1512, 1518, 1661, 2974, 2976, 2987, 3001, 3034, 3042, 3046, 3048, 3053, 3063, 3064, 3084, 3086, 3098, 3104, 3126, 3505, 3593, 3838
Zero-point energy: 180.5 kcal/mol
Entropy at 298.15 K (vibrations below 60 cm^-1 counted as 60): 470.6 J/(mol K)
Rotational constants (GHz): 0.755, 0.627, 0.376

C=CN1CN[C@H](CCO)[C@H](NC(C)=O)C1, C10H19N3O2:

Frequencies (harmonic, cm-1): 32, 54, 57, 71, 78, 100, 131, 148, 189, 216, 241, 261, 284, 309, 339, 367, 410, 443, 482, 502, 547, 568, 607, 624, 636, 661, 712, 735, 804, 846, 848, 882, 900, 925, 966, 989, 993, 1002, 1017, 1027, 1040, 1060, 1088, 1106, 1115, 1151, 1159, 1166, 1189, 1231, 1241, 1253, 1282, 1305, 1316, 1324, 1341, 1356, 1373, 1386, 1393, 1395, 1408, 1409, 1428, 1462, 1467, 1479, 1480, 1494, 1497, 1498, 1507, 1522, 1536, 1684, 1745, 2967, 2976, 2984, 3007, 3040, 3058, 3088, 3093, 3094, 3098, 3101, 3142, 3148, 3161, 3177, 3266, 3485, 3629, 3704
Zero-point energy: 187.4 kcal/mol
Entropy at 298.15 K (vibrations below 60 cm^-1 counted as 60): 530.5 J/(mol K)
Rotational constants (GHz): 0.628, 0.478, 0.308